Computed electron affinities of radicals (gas phase, 298.15 K, machine-learned potential, ±0.6 kcal/mol):

radical,anion,electron affinity (kcal/mol)
CC(C)c1cccc([N]C(=O)CCO)c1,CC(C)c1cccc([N-]C(=O)CCO)c1,69.2
CC(C)c1cccc(NC(=O)[CH]CO)c1,CC(C)c1cccc(NC(=O)[CH-]CO)c1,49.3